Reaction thermochemistry, calculated (isolated molecules, 298.15 K, machine-learned potential, ±0.6 kcal/mol)

reaction	type	reaction enthalpy (kcal/mol)
COCC1OCOO1 + C = CC1OCOO1 + COC	exchange of groups with methane	3.0
COCC1OCOO1 + ClCl = ClCOCC1OCOO1 + Cl	chlorination of a saturated carbon	-32.1
CP(C)C1OCOO1 + ClCl = CP(C)C1(Cl)OCOO1 + Cl	chlorination of a saturated carbon	-33.4
CP(C)C1OCOO1 + ClCl = CP(C)C1OOC(Cl)O1 + Cl	chlorination of a saturated carbon	-33.4
CSC1OCOO1 + OO = CS(=O)C1OCOO1 + O	oxidation of the sulfur atom with hydrogen peroxide	-48.4
CSC1OCOO1 + ClCl = ClCSC1OCOO1 + Cl	chlorination of a saturated carbon	-25.0
ClC1OCOO1 + ClCl = ClC1OOC(Cl)O1 + Cl	chlorination of a saturated carbon	-31.2
ClC1OCOO1 + O = OC1OCOO1 + Cl	exchange of chlorine for hydroxyl	-6.0
ClCC1OCOO1 = C=C1OCOO1 + Cl	loss of hydrogen chloride	11.7
ClCC1OCOO1 + C = CC1OCOO1 + CCl	exchange of groups with methane	1.6
FC(F)C1OCOO1 + ClCl = FC(F)C1(Cl)OCOO1 + Cl	chlorination of a saturated carbon	-28.6
FC(F)C1OCOO1 + C = CC1OCOO1 + FCF	exchange of groups with methane	2.5
FC1OCOO1 + ClCl = FC1(Cl)OCOO1 + Cl	chlorination of a saturated carbon	-27.7
FC1OCOO1 + ClCl = FC1OOC(Cl)O1 + Cl	chlorination of a saturated carbon	-32.9
N#CCC1OCOO1 + ClCl = N#CCC1(Cl)OCOO1 + Cl	chlorination of a saturated carbon	-29.4
N#CCC1OCOO1 + C = C#N + CCC1OCOO1	exchange of groups with methane	6.9
NC1OCOO1 + ClCl = NC1OOC(Cl)O1 + Cl	chlorination of a saturated carbon	-32.6
NC1OCOO1 + ClCl = NC1(Cl)OCOO1 + Cl	chlorination of a saturated carbon	-30.1
NCC1OCOO1 + ClCl = NCC1OOC(Cl)O1 + Cl	chlorination of a saturated carbon	-31.9
NCC1OCOO1 + ClCl = NCC1(Cl)OCOO1 + Cl	chlorination of a saturated carbon	-32.8
O=C(O)C1OCOO1 + CO = COC(=O)C1OCOO1 + O	esterification with methanol	-5.5
O=C(O)C1OCOO1 + ClCl = O=C(O)C1OOC(Cl)O1 + Cl	chlorination of a saturated carbon	-31.7
O=C(O)CC1OCOO1 + C = CCC1OCOO1 + O=CO	exchange of groups with methane	7.8
O=C(O)CC1OCOO1 + ClCl = O=C(O)CC1OOC(Cl)O1 + Cl	chlorination of a saturated carbon	-32.0